Enthalpies of isomers of C14H25N, calculated (isolated molecules, 298.15 K, ±0.7 kcal/mol)

isomer                                          relative enthalpy (kcal/mol)
C1CC[C@@H]2CCC[C@@H]3CCNC[C@@]23CC1             0.0
C1CC[C@@H]2CNC[C@@H]3CCCC[C@]23CC1              1.2
N[C@@H]1CCC[C@@H]1C[C@]12CCCC[C@H]1CC2          13.3
CNC[C@@H](C)[C@@H]1CC[C@@H]2C[C@@H]3CCC[C@]231  43.1